Isomers, computed (gas phase, 298.15 K)

**C15H14BN5O2S (±0.04 eV)**

isomer: ΔH relative to the lowest isomer listed (eV)
Cc1c(B(O)O)ccc2cc(NCc3csnn3)c3[nH]ncc3c12: 0.000
C#Cc1cc(Cc2nnc[nH]2)cc(B(O)O)c1CNc1ccns1: 1.375

**C11H15NO2 (±0.03 eV)**

CC(=O)Oc1ccc(C(C)(C)C)cn1: 0.000
CCCNc1cccc(C(=O)OC)c1: 0.215
CCC(=O)C[C@H](O)c1ccc(N)cc1: 0.245
CC(C)NC(=O)c1cc2c(o1)CCC2: 0.589
C=CC[C@H]1C(=O)NC(=O)[C@@H]1C1CCC1: 0.700
CO/C(C)=N/Cc1ccc(OC)cc1: 1.425

**C6H12O2 (±0.008 eV)**

C[C@H]1C[C@@H](CO)CO1: 0.000
C[C@H]1C[C@H](CO)CO1: 0.031

**C6H8O4 (±0.02 eV)**

O=C1C[C@H](CCO)C(=O)O1: 0.000
COC[C@H]1CC(=O)OC1=O: 0.427
O=C(O)C[C@H]1C=CCOO1: 3.282
COC(=O)[C@H]1C=CCOO1: 3.960

**C7H12O4 (±0.02 eV)**

C=C(C)CC(O)(O)OC(C)=O: 0.000
C=C(C)[C@](O)(CC(=O)O)OC: 0.484
C=CCC[C@](O)(OC)C(=O)O: 0.829
C=C[C@](O)(CC(=O)OC)OC: 1.031
CO[C@](O)(CC1CC1)C(=O)O: 1.052

**C7H14NOPS (±0.009 eV)**

CP(C)N1OC[C@H]2CCS[C@H]21: 0.000
CP(C)N1OC[C@H]2CCS[C@@H]21: 0.632

**C16H14N4O (±0.013 eV)**

CN(c1cccc(/C=N/O)c1)c1cccc2cnncc12: 0.000
CN(c1cccc(/C=N\O)c1)c1cccc2cnncc12: 0.099

**C12H8OS2 (±0.03 eV)**

c1csc(-c2ccc(-c3cccs3)o2)c1: 0.000
c1coc(-c2ccc(-c3cccs3)s2)c1: 0.069